Isomers (computed, gas phase, 298.15 K)

**C8H12F3NO2 (±0.01 eV)**

isomer	enthalpy above the lowest of these (eV)
C=CCC/C(=N/COC(F)(F)F)OC	0.153
C=CCC/C(=N\COC(F)(F)F)OC	0.000

**C4H6BNO4S (±0.009 eV)**

isomer	enthalpy above the lowest of these (eV)
O=C1NC(=O)[C@H](B(O)O)[C@@H]1S	0.071
O=C1NC(=O)[C@@H](B(O)O)[C@@H]1S	0.000

**C13H21NO2S (±0.012 eV)**

isomer	enthalpy above the lowest of these (eV)
CCC(=O)N[C@@H]1CC[C@H]2C[C@H]3CSCO[C@@]32C1	0.296
CCC(=O)N[C@@H]1CC[C@@H]2C[C@@H]3CSCO[C@]23C1	0.238
CCC(=O)N[C@@H]1CC[C@@H]2C[C@H]3CSCO[C@@]23C1	0.078
CCC(=O)N[C@@H]1CC[C@H]2C[C@@H]3CSCO[C@]23C1	0.000

**C12H11F3 (±0.011 eV)**

isomer	enthalpy above the lowest of these (eV)
C=CC/C=C\c1cccc(C(F)(F)F)c1	0.044
C=CC/C=C/c1cccc(C(F)(F)F)c1	0.000

**C7H11N2OP (±0.02 eV)**

isomer	enthalpy above the lowest of these (eV)
CP(C)c1cc([C@@H]2CO2)n[nH]1	1.986
CP(C)CC(=O)/N=C/CC#N	0.958
CP(C)[C@@](O)(C#N)CCC#N	0.953
CP(C)[C@@H]1NC(=O)[C@H]1CC#N	0.832
CC(=O)c1cc(P(C)C)[nH]n1	0.626
COc1ncncc1P(C)C	0.564
CP(C)c1nccc(CO)n1	0.545
CC(=O)c1nccn1P(C)C	0.000

**C9H6F6O3 (±0.03 eV)**

isomer	enthalpy above the lowest of these (eV)
O=C(O)c1c(C(F)(F)CC(F)F)coc1C(F)F	0.256
FC(F)(F)OCOc1cccc(OC(F)(F)F)c1	0.000

**C13H19F2N3 (±0.03 eV)**

isomer	enthalpy above the lowest of these (eV)
CN(Cc1cncnc1)C1(C(F)F)CCCCC1	0.238
FC(F)C1(CNc2cncnc2)CCCCCC1	0.000

**C7H14BF3N2O3 (±0.011 eV)**

isomer	enthalpy above the lowest of these (eV)
CN[C@@H]1CCN[C@H](OC(F)(F)F)[C@@H]1B(O)O	0.240
CN[C@@H]1CCN[C@@H](OC(F)(F)F)[C@H]1B(O)O	0.238
CN[C@@H]1CCN[C@H](OC(F)(F)F)[C@H]1B(O)O	0.191
CN[C@@H]1CCN[C@@H](OC(F)(F)F)[C@@H]1B(O)O	0.000